Enthalpies of isomers (calculated, isolated molecules, 298.15 K):

C13H23N (±0.2 kcal/mol)

isomer	ΔH relative to the lowest isomer listed (kcal/mol)
C1C[C@@H]2CCC[C@@]23CCCNC[C@H]3C1	0.0
C1C[C@@H]2CCC[C@@]23CCCNC[C@@H]3C1	0.1
C1C[C@@H]2CCC[C@]23CCCNC[C@@H]3C1	0.4
C1C[C@@H]2CCC[C@]23CCCNC[C@H]3C1	9.2

C8H14OS2 (±0.5 kcal/mol)

isomer	ΔH relative to the lowest isomer listed (kcal/mol)
C1C[C@@H]2CSCC[C@H]2OCS1	0.0
C1C[C@@H]2COCS[C@H]2CCS1	4.5
CSCSC(=O)CC1CCC1	9.3

C5H10ClNS (±0.4 kcal/mol)

isomer	ΔH relative to the lowest isomer listed (kcal/mol)
S[C@@H]1CCC[C@@H](Cl)N1	0.0
C[C@@]1(N)SCC[C@@H]1Cl	0.7
NC[C@@]1(Cl)CCSC1	3.3
CS[C@@H]1NCC[C@H]1Cl	11.9
SN1CCC(Cl)CC1	14.0
C/N=C(/CCCl)SC	17.3
CSN1CC[C@@H](Cl)C1	20.5
CN(/C=C/CCl)CS	27.3
SC1CCN(Cl)CC1	28.7
CS[C@@H]1CCN(Cl)C1	36.8

C17H18ClN3OS (±0.3 kcal/mol)

isomer	ΔH relative to the lowest isomer listed (kcal/mol)
Cl[C@@H]1CCCSC[C@@H]1Oc1ccncc1/N=C/c1cccnc1	0.0
Cl[C@@H]1CCCSC[C@H]1Oc1ccncc1/N=C/c1cccnc1	0.2
Cl[C@@H]1CCCSC[C@@H]1Oc1ccncc1/N=C\c1cccnc1	2.3
Cl[C@@H]1CCCSC[C@H]1Oc1ccncc1/N=C\c1cccnc1	3.7

C5H10O4 (±0.19 kcal/mol)

isomer	ΔH relative to the lowest isomer listed (kcal/mol)
CC(=O)O[C@@H](O)[C@@H](C)O	0.0
CC(=O)O[C@@H](O)[C@H](C)O	0.4

C9H13NO3 (±0.2 kcal/mol)

isomer	ΔH relative to the lowest isomer listed (kcal/mol)
C=CO[C@@H](/C=C\NC(C)=O)C(C)=O	0.0
C=CO[C@@H](/C=C/NC(C)=O)C(C)=O	3.5

C9H7NO2 (±0.5 kcal/mol)

isomer	ΔH relative to the lowest isomer listed (kcal/mol)
N#Cc1cccc(CC(=O)O)c1	0.0
O=Cc1ccc2c(O)c[nH]c2c1	14.8
N#Cc1ccc(C(=O)CO)cc1	18.5
C#Cc1ccncc1C(=O)OC	51.2

C5H7N11O4S2 (±0.3 kcal/mol)

isomer	ΔH relative to the lowest isomer listed (kcal/mol)
NC(=O)[C@@H](NO)S(=O)(=O)/C(=N/c1nnns1)n1nnc(N)n1	0.0
NC(=O)[C@@H](NO)S(=O)(=O)/C(=N\c1nnns1)n1nnc(N)n1	0.3